Effects of one substituent (calculated, gas phase, 298.15 K, machine-learned potential, ±0.5 kcal/mol)

Bond dissociation enthalpy:

| substituent | molecule | product | bond dissociation enthalpy (kcal/mol) |
| --- | --- | --- | --- |
| dimethylamino | CC(=O)N1CCC(N(C)C)C1 | CC(=O)N1[CH]CC(N(C)C)C1 + [H] | 90.6 |
| isopropyl | CC(=O)N1CCC(C(C)C)C1 | CC(=O)N1[CH]CC(C(C)C)C1 + [H] | 90.6 |
| H | CC(=O)N1CCCC1 | CC(=O)N1[CH]CCC1 + [H] | 90.7 |
| ethyl | CCC1CCN(C(C)=O)C1 | CCC1C[CH]N(C(C)=O)C1 + [H] | 90.8 |
| methyl | CC(=O)N1CCC(C)C1 | CC(=O)N1[CH]CC(C)C1 + [H] | 90.8 |
| cyclopropyl | CC(=O)N1CCC(C2CC2)C1 | CC(=O)N1[CH]CC(C2CC2)C1 + [H] | 90.9 |
| mercapto | CC(=O)N1CCC(S)C1 | CC(=O)N1[CH]CC(S)C1 + [H] | 90.9 |
| vinyl | C=CC1CCN(C(C)=O)C1 | C=CC1C[CH]N(C(C)=O)C1 + [H] | 90.9 |
| benzyl | CC(=O)N1CCC(Cc2ccccc2)C1 | CC(=O)N1[CH]CC(Cc2ccccc2)C1 + [H] | 90.9 |
| ethynyl | C#CC1CCN(C(C)=O)C1 | C#CC1C[CH]N(C(C)=O)C1 + [H] | 91.0 |
| cyano | CC(=O)N1CCC(C#N)C1 | CC(=O)N1[CH]CC(C#N)C1 + [H] | 91.1 |
| amino | CC(=O)N1CCC(N)C1 | CC(=O)N1[CH]CC(N)C1 + [H] | 91.1 |
| aminomethyl | CC(=O)N1CCC(CN)C1 | CC(=O)N1[CH]CC(CN)C1 + [H] | 91.1 |
| phenyl | CC(=O)N1CCC(c2ccccc2)C1 | CC(=O)N1[CH]CC(c2ccccc2)C1 + [H] | 91.2 |
| hydroxymethyl | CC(=O)N1CCC(CO)C1 | CC(=O)N1[CH]CC(CO)C1 + [H] | 91.2 |
| methylthio | CSC1CCN(C(C)=O)C1 | CSC1C[CH]N(C(C)=O)C1 + [H] | 91.2 |
| trifluoromethyl | CC(=O)N1CCC(C(F)(F)F)C1 | CC(=O)N1[CH]CC(C(F)(F)F)C1 + [H] | 91.3 |
| tert-butyl | CC(=O)N1CCC(C(C)(C)C)C1 | CC(=O)N1[CH]CC(C(C)(C)C)C1 + [H] | 91.3 |
| acetamido | CC(=O)NC1CCN(C(C)=O)C1 | CC(=O)NC1C[CH]N(C(C)=O)C1 + [H] | 91.4 |
| acetoxy | CC(=O)OC1CCN(C(C)=O)C1 | CC(=O)OC1C[CH]N(C(C)=O)C1 + [H] | 91.4 |
| fluoro | CC(=O)N1CCC(F)C1 | CC(=O)N1[CH]CC(F)C1 + [H] | 91.5 |
| formyl | CC(=O)N1CCC(C=O)C1 | CC(=O)N1[CH]CC(C=O)C1 + [H] | 91.5 |
| methoxycarbonyl | COC(=O)C1CCN(C(C)=O)C1 | COC(=O)C1C[CH]N(C(C)=O)C1 + [H] | 91.6 |
| carboxy | CC(=O)N1CCC(C(=O)O)C1 | CC(=O)N1[CH]CC(C(=O)O)C1 + [H] | 91.6 |
| methylsulfonyl | CC(=O)N1CCC(S(C)(=O)=O)C1 | CC(=O)N1[CH]CC(S(C)(=O)=O)C1 + [H] | 91.6 |
| bromo | CC(=O)N1CCC(Br)C1 | CC(=O)N1[CH]CC(Br)C1 + [H] | 91.7 |
| acetyl | CC(=O)C1CCN(C(C)=O)C1 | CC(=O)C1C[CH]N(C(C)=O)C1 + [H] | 91.7 |
| hydroxy | CC(=O)N1CCC(O)C1 | CC(=O)N1[CH]CC(O)C1 + [H] | 91.8 |
| nitro | CC(=O)N1CCC([N+](=O)[O-])C1 | CC(=O)N1[CH]CC([N+](=O)[O-])C1 + [H] | 91.9 |
| methoxy | COC1CCN(C(C)=O)C1 | COC1C[CH]N(C(C)=O)C1 + [H] | 92.0 |
| chloro | CC(=O)N1CCC(Cl)C1 | CC(=O)N1[CH]CC(Cl)C1 + [H] | 92.1 |
| carbamoyl | CC(=O)N1CCC(C(N)=O)C1 | CC(=O)N1[CH]CC(C(N)=O)C1 + [H] | 92.3 |

| substituent | molecule | product | bond dissociation enthalpy (kcal/mol) |
| --- | --- | --- | --- |
| 4-methylphenyl | Cc1ccc(C#CCCc2ccccc2)cc1 | [C]#Cc1ccc(C)cc1 + [CH2]Cc1ccccc1 | 122.6 |
| methyl | CC#CCCc1ccccc1 | [C]#CC + [CH2]Cc1ccccc1 | 124.7 |
| aminomethyl | NCC#CCCc1ccccc1 | [C]#CCN + [CH2]Cc1ccccc1 | 124.9 |
| benzyl | C(#CCc1ccccc1)CCc1ccccc1 | [C]#CCc1ccccc1 + [CH2]Cc1ccccc1 | 125.3 |
| H | C#CCCc1ccccc1 | [C]#C + [CH2]Cc1ccccc1 | 125.6 |
| allyl | C=CCC#CCCc1ccccc1 | [C]#CCC=C + [CH2]Cc1ccccc1 | 126.0 |
| methoxymethyl | COCC#CCCc1ccccc1 | [C]#CCOC + [CH2]Cc1ccccc1 | 126.2 |
| propargyl | C#CCC#CCCc1ccccc1 | [C]#CCC#C + [CH2]Cc1ccccc1 | 126.2 |
| hydroxymethyl | OCC#CCCc1ccccc1 | [C]#CCO + [CH2]Cc1ccccc1 | 126.3 |

Deprotonation enthalpy:

| substituent | molecule | product | deprotonation enthalpy (kcal/mol) |
| --- | --- | --- | --- |
| carboxy | CC(CCC(=O)O)[N+](=O)[O-] | C[C-](CCC(=O)O)[N+](=O)[O-] | 339.0 |
| carbamoyl | CC(CCC(N)=O)[N+](=O)[O-] | C[C-](CCC(N)=O)[N+](=O)[O-] | 341.8 |
| acetamido | CC(=O)NCCC(C)[N+](=O)[O-] | CC(=O)NCC[C-](C)[N+](=O)[O-] | 342.0 |
| methylsulfonyl | CC(CCS(C)(=O)=O)[N+](=O)[O-] | C[C-](CCS(C)(=O)=O)[N+](=O)[O-] | 342.0 |
| nitro | CC(CC[N+](=O)[O-])[N+](=O)[O-] | C[C-](CC[N+](=O)[O-])[N+](=O)[O-] | 343.8 |
| hydroxymethyl | CC(CCCO)[N+](=O)[O-] | C[C-](CCCO)[N+](=O)[O-] | 344.5 |
| cyano | CC(CCC#N)[N+](=O)[O-] | C[C-](CCC#N)[N+](=O)[O-] | 345.0 |
| hydroxy | CC(CCO)[N+](=O)[O-] | C[C-](CCO)[N+](=O)[O-] | 345.9 |
| bromo | CC(CCBr)[N+](=O)[O-] | C[C-](CCBr)[N+](=O)[O-] | 348.0 |
| trifluoromethyl | CC(CCC(F)(F)F)[N+](=O)[O-] | C[C-](CCC(F)(F)F)[N+](=O)[O-] | 348.3 |
| chloro | CC(CCCl)[N+](=O)[O-] | C[C-](CCCl)[N+](=O)[O-] | 348.9 |
| methylthio | CSCCC(C)[N+](=O)[O-] | CSCC[C-](C)[N+](=O)[O-] | 350.3 |
| acetoxy | CC(=O)OCCC(C)[N+](=O)[O-] | CC(=O)OCC[C-](C)[N+](=O)[O-] | 350.7 |
| formyl | CC(CCC=O)[N+](=O)[O-] | C[C-](CCC=O)[N+](=O)[O-] | 350.7 |
| fluoro | CC(CCF)[N+](=O)[O-] | C[C-](CCF)[N+](=O)[O-] | 351.0 |
| aminomethyl | CC(CCCN)[N+](=O)[O-] | C[C-](CCCN)[N+](=O)[O-] | 351.1 |
| mercapto | CC(CCS)[N+](=O)[O-] | C[C-](CCS)[N+](=O)[O-] | 351.1 |
| acetyl | CC(=O)CCC(C)[N+](=O)[O-] | CC(=O)CC[C-](C)[N+](=O)[O-] | 351.4 |
| ethynyl | C#CCCC(C)[N+](=O)[O-] | C#CCC[C-](C)[N+](=O)[O-] | 352.3 |
| phenyl | CC(CCc1ccccc1)[N+](=O)[O-] | C[C-](CCc1ccccc1)[N+](=O)[O-] | 352.7 |
| amino | CC(CCN)[N+](=O)[O-] | C[C-](CCN)[N+](=O)[O-] | 353.3 |
| methoxycarbonyl | COC(=O)CCC(C)[N+](=O)[O-] | COC(=O)CC[C-](C)[N+](=O)[O-] | 353.7 |
| benzyl | CC(CCCc1ccccc1)[N+](=O)[O-] | C[C-](CCCc1ccccc1)[N+](=O)[O-] | 354.3 |
| tert-butyl | CC(CCC(C)(C)C)[N+](=O)[O-] | C[C-](CCC(C)(C)C)[N+](=O)[O-] | 354.5 |
| isopropyl | CC(C)CCC(C)[N+](=O)[O-] | C[C-](CCC(C)C)[N+](=O)[O-] | 354.7 |
| vinyl | C=CCCC(C)[N+](=O)[O-] | C=CCC[C-](C)[N+](=O)[O-] | 354.9 |
| methoxy | COCCC(C)[N+](=O)[O-] | COCC[C-](C)[N+](=O)[O-] | 355.0 |
| cyclopropyl | CC(CCC1CC1)[N+](=O)[O-] | C[C-](CCC1CC1)[N+](=O)[O-] | 355.5 |
| ethyl | CCCCC(C)[N+](=O)[O-] | CCCC[C-](C)[N+](=O)[O-] | 355.9 |
| dimethylamino | CC(CCN(C)C)[N+](=O)[O-] | C[C-](CCN(C)C)[N+](=O)[O-] | 355.9 |
| methyl | CCCC(C)[N+](=O)[O-] | CCC[C-](C)[N+](=O)[O-] | 356.9 |
| H | CCC(C)[N+](=O)[O-] | CC[C-](C)[N+](=O)[O-] | 357.5 |